## Geometry, calculated (gas phase, Å, at the energy minimum)

### C#C[C@@]12C[C@@H](C(C)C)CC[C@H]1C[C@@H](O)C[C@](C#N)(S(C)(=O)=O)O2, C17H25NO4S

Rotational constants (GHz): 0.378, 0.177, 0.155

48
C#C[C@@]12C[C@@H](C(C)C)CC[C@H]1C[C@@H](O)C[C@](C#N)(S(C)(=O)=O)O2
C 3.349 2.531 -1.001
O -1.961 -4.092 0.939
H -2.788 -2.175 2.374
C 0.291 -1.483 -0.530
C 1.677 0.693 -1.629
H 2.018 -0.350 3.485
S -3.739 -0.040 1.121
C 1.491 -0.311 2.563
H -0.098 -3.573 -0.537
H 0.917 1.814 0.078
C -1.870 -1.879 1.863
H -2.904 -4.162 1.102
H 2.768 2.868 -0.142
O -1.269 0.123 0.484
C 0.874 -0.244 1.530
H 1.778 -2.283 -1.844
C 1.768 -1.706 -0.917
C 0.592 1.022 -0.596
H 1.175 0.303 -2.522
H -2.314 -2.392 -0.192
N -1.582 1.073 3.739
C -3.755 1.701 0.849
H -0.301 -1.319 -1.436
H -3.499 2.207 1.775
H -1.048 -2.054 2.556
H 3.884 3.397 -1.391
C 0.139 -0.180 0.264
H 0.413 -2.965 1.026
C -1.729 0.414 2.801
C -0.218 -2.742 0.161
H -4.777 1.930 0.554
H 2.089 3.817 -3.095
H 2.240 -2.329 -0.156
H 3.108 1.599 -2.899
H 0.866 2.586 -3.418
O -3.994 -0.708 -0.119
H -0.305 1.377 -1.104
H 4.090 1.816 -0.646
C 2.571 -0.416 -1.096
H 0.893 3.427 -1.866
C 2.456 1.936 -2.086
C 1.521 3.001 -2.650
C -1.977 -0.380 1.579
H 2.997 -0.111 -0.139
C -1.664 -2.739 0.613
H 3.408 -0.588 -1.776
O -4.525 -0.348 2.276
H -3.058 1.934 0.051

### C#C[C@@]12C[C@H](C(C)C)CC[C@@H]1C[C@@H](O)C[C@](C#N)(S(C)(=O)=O)O2, C17H25NO4S

Rotational constants (GHz): 0.387, 0.180, 0.160

48
C#C[C@@]12C[C@H](C(C)C)CC[C@@H]1C[C@@H](O)C[C@](C#N)(S(C)(=O)=O)O2
H -0.813 -3.438 -1.707
C 2.048 3.355 1.815
O -4.230 0.256 0.158
H 0.830 -1.950 3.700
C -3.481 -0.999 2.318
C 0.034 -0.394 0.395
C 2.204 -0.986 -0.704
O -0.845 -3.051 -2.585
O -1.406 -0.291 0.271
H 0.846 -1.044 -2.880
H 2.189 3.131 -1.642
N -1.452 -3.750 0.706
H 2.265 0.926 -1.695
C -1.142 -1.666 -2.506
S -3.839 -1.047 0.593
H -3.096 -1.967 2.627
C 0.089 -0.845 -2.119
C -2.181 -1.375 -0.157
C 1.923 3.555 -0.674
H 2.399 2.764 2.661
C 1.988 1.239 0.425
H 0.839 3.665 -0.637
H -3.160 -2.106 -1.925
H 2.352 0.761 1.342
H 2.592 -1.430 0.215
C 0.684 -1.192 -0.751
C -1.759 -2.692 0.352
H -2.769 -0.202 2.506
H 0.066 1.524 -0.519
H 3.686 0.576 -0.727
H 0.966 3.463 1.905
H -0.009 1.563 1.236
O -4.655 -2.187 0.306
C 0.471 1.074 0.388
C 2.599 0.484 -0.753
C 0.351 -1.009 1.693
C 2.432 2.708 0.489
H -1.402 -1.394 -3.529
H -4.435 -0.796 2.799
H 0.518 -2.253 -0.561
H 2.646 -1.537 -1.535
H 2.481 4.352 1.896
C 0.608 -1.499 2.764
H 3.526 2.691 0.434
C -2.389 -1.378 -1.671
H -2.761 -0.381 -1.908
H -0.161 0.216 -2.187
H 2.352 4.556 -0.624